# Heats of reaction (calculated, gas phase, 298.15 K, machine-learned potential, ±0.5 kcal/mol)

reaction                                   type                                           ΔH (kcal/mol)  ΔG (kcal/mol)
CC(=O)CCO[SiH3] + C = CCC(C)=O + CO[SiH3]  exchange of groups with methane                5.1            2.3
C=CC(F)CC + Cl = CCC(F)CCCl                addition of hydrogen chloride to the C=C bond  -15.9          -5.3
CN(C)COCCO + ClCl = CN(CCl)COCCO + Cl      chlorination of a saturated carbon             -32.4          -31.6